Reaction energies (computed, isolated molecules, 298.15 K, ±0.03 eV)

reaction	type	heat of reaction (eV)	ΔG (eV)
CC(C)c1c[nH]c2ccccc12 + chlorine (ClCl) ⇌ CC(C)(Cl)c1c[nH]c2ccccc12 + hydrogen chloride (Cl)	chlorination of a saturated carbon	-1.427	-1.377
CC(C)c1c[nH]c2ccccc12 + chlorine (ClCl) ⇌ CC(C)c1c[nH]c2ccc(Cl)cc12 + hydrogen chloride (Cl)	chlorination of the aromatic ring	-1.282	-1.263
CC(=O)OC1CC(CN)OC1=O + water (O) ⇌ acetic acid (CC(=O)O) + NCC1CC(O)C(=O)O1	hydrolysis of the C(=O)-O bond	0.045	-0.041
CC(=O)OC1CC(CN)OC1=O + methane (C) ⇌ ethane (CC) + NCC1CC(OC=O)C(=O)O1	exchange of groups with methane	0.501	0.459
CC(Br)CCS(C)=O ⇌ CC=CCS(C)=O + hydrogen bromide (Br)	loss of hydrogen bromide	0.771	0.274
CC(Br)CCS(C)=O ⇌ C=CCCS(C)=O + hydrogen bromide (Br)	loss of hydrogen bromide	0.895	0.398
CC(C)c1cc(C(N)=O)cc(CO)n1 + nitric acid (O[N+](=O)[O-]) ⇌ CC(C)c1nc(CO)cc(C(N)=O)c1[N+](=O)[O-] + water (O)	nitration of the aromatic ring with nitric acid	-0.999	-0.934
CC(C)c1cc(C(N)=O)cc(CO)n1 + methane (C) ⇌ Cc1cc(CO)nc(C(C)C)c1 + formamide (NC=O)	exchange of groups with methane	0.266	0.129